Enthalpies of isomers, computed (isolated molecules, 298.15 K)

C5H6ClNO3 (±0.8 kJ/mol):

isomer	enthalpy above the lowest of these (kJ/mol)
O=C(CCl)O/N=C/[C@@H]1CO1	0
O=C(CCl)O/N=C\[C@@H]1CO1	2

C8H17NO2S (±2 kJ/mol):

isomer	enthalpy above the lowest of these (kJ/mol)
C[S@@](=O)CC(=O)NCC(C)(C)C	0
CS(=O)(=O)[C@H]1CC[C@H](CN)CC1	7
CS(=O)(=O)[C@@H]1CCCC[C@H]1CN	7
CS(=O)(=O)[C@@H]1CCC[C@H](CN)C1	7
C[S@@](=O)CNC(=O)CC(C)(C)C	11
CSC[C@@H](C)OC(=O)CN(C)C	35
CC(C)(C)C/N=C/CS(C)(=O)=O	62
CC(C)(C)C/C=N/CS(C)(=O)=O	63
CN(C)[C@@H]1CC[C@@H](S(C)(=O)=O)C1	69
CN(C)[C@@H]1CCC[C@H]1S(C)(=O)=O	70
CO/C(CC(C)C)=N/C[S@@](C)=O	122
CO/C(C[S@@](C)=O)=N/CC(C)C	124

C17H34OSi (±1.2 kJ/mol):

isomer	enthalpy above the lowest of these (kJ/mol)
CO[C@@H]1CC[C@H]([Si](C)(C)C)[C@H]1CCC1CCCCC1	0
CO[C@@H]1CC[C@@H]([Si](C)(C)C)[C@@H]1CCC1CCCCC1	3
CO[C@@H]1CC[C@@H]([Si](C)(C)C)[C@H]1CCC1CCCCC1	9
CO[C@@H]1CC[C@H]([Si](C)(C)C)[C@@H]1CCC1CCCCC1	28

C6H11NO2S (±1.9 kJ/mol):

isomer	enthalpy above the lowest of these (kJ/mol)
CS[C@@H]1C[C@@H](C(N)=O)CO1	0
CC(=O)N[C@@H]1C[C@H](S)CO1	5

C5H11OP (±1.4 kJ/mol):

isomer	enthalpy above the lowest of these (kJ/mol)
C[P@@H]CCC(C)=O	0
CP(C)CCC=O	5
CC[P@@H]C[C@H]1CO1	126

C9H17ClSi (±2 kJ/mol):

isomer	enthalpy above the lowest of these (kJ/mol)
C[Si](C)(C)C1=CCC[C@@H]1CCl	0
CC#CCC[C@@H](Cl)[Si](C)(C)C	109
C#CC[C@@H](Cl)CC[Si](C)(C)C	121

C8H15FN2OS (±1 kJ/mol):

isomer	enthalpy above the lowest of these (kJ/mol)
CN(C)[C@@]1(/C=N\O)CCC[C@H](F)S1	0
CN(C)[C@@]1(/C=N/O)CCC[C@H](F)S1	2
CN(C)[C@@]1(/C=N/O)CCC[C@@H](F)S1	3
CN(C)[C@@]1(/C=N\O)CCC[C@@H](F)S1	8

C17H18N2O3S (±4 kJ/mol):

isomer	enthalpy above the lowest of these (kJ/mol)
O=C(O[C@@]1(O)CC[C@H]2CCc3nscc3[C@H]2C1)c1ccccn1	0
NC(=O)[C@@H](O[C@H]1O[C@@H]2CCC[C@@H]2c2ncsc21)c1ccccc1	65
O=C(c1ccccc1)c1ccccc1S(=O)(=O)N[C@@H]1CCNC1	143
C[C@@H](c1[nH]ccc1COc1cscc1C(=O)O)C1(C#N)CCC1	194
C#Cc1cc(CCO)c(NC(=O)Nc2ccsc2)cc1CCO	213
C#CSc1c(CC(=O)OC)cc(C)c2c(OC)ccc(NN)c12	405